Conformers (calculated, isolated molecules, atoms numbered as in the SMILES, hydrogens last, machine-learned potential, ±0.004 eV):

C=CC/C(CS(C)(=O)=O)=N\C

conformer,shape,relative energy (eV)
1,C1-C2-C3-C4 -11°; C2-C3-C4-C5 -85°; C3-C4-C5-S6 -87°; C4-C5-S6-C7 -70°,0.000
2,C1-C2-C3-C4 -112°; C2-C3-C4-C5 -10°; C3-C4-C5-S6 -85°; C4-C5-S6-C7 -73°,0.035
3,C1-C2-C3-C4 -122°; C2-C3-C4-C5 -85°; C3-C4-C5-S6 -87°; C4-C5-S6-C7 -71°,0.041
4,C1-C2-C3-C4 119°; C2-C3-C4-C5 111°; C3-C4-C5-S6 -80°; C4-C5-S6-C7 -63°,0.048

c1n[nH]cc1S[C@H]1CC[C@H]2CNCC[C@@H]21

conformer,shape,relative energy (eV)
1,C4-C5-S6-C7 97°; C5-S6-C7-C8 -63°; C9 on C10 equatorial; C7 on C15 equatorial,0.000
2,C4-C5-S6-C7 -92°; C5-S6-C7-C8 -63°; C9 on C10 equatorial; C7 on C15 equatorial,0.008
3,C4-C5-S6-C7 97°; C5-S6-C7-C8 -64°; C9 on C10 equatorial; C7 on C15 equatorial,0.025
4,C4-C5-S6-C7 -78°; C5-S6-C7-C8 171°; C9 on C10 equatorial; C7 on C15 equatorial,0.060
5,C4-C5-S6-C7 117°; C5-S6-C7-C8 170°; C9 on C10 equatorial; C7 on C15 equatorial,0.080

c1n[nH]cc1S[C@H]1CC[C@@H]2CNCC[C@@H]21

conformer,shape,relative energy (eV)
1,C4-C5-S6-C7 97°; C5-S6-C7-C8 -66°; C9 on C10 equatorial; C7 on C15 axial,0.000
2,C4-C5-S6-C7 101°; C5-S6-C7-C8 -179°; C9 on C10 axial; C7 on C15 equatorial,0.006
3,C4-C5-S6-C7 -103°; C5-S6-C7-C8 63°; C9 on C10 axial; C7 on C15 equatorial,0.029
4,C4-C5-S6-C7 85°; C5-S6-C7-C8 64°; C9 on C10 axial; C7 on C15 equatorial,0.036

C#C[C@H](NC(C)C)C(=O)O

conformer,shape,relative energy (eV)
1,C2-C3-N4-C5 81°; C3-N4-C5-C6 77°; C2-C3-C8-O9 -38°; C3-C8-O10-H21 -5°; hydrogen bond O10-H···N4 1.90 Å,0.000
2,C2-C3-N4-C5 49°; C3-N4-C5-C6 65°; C2-C3-C8-O9 97°; C3-C8-O10-H21 177°,0.001
3,C2-C3-N4-C5 152°; C3-N4-C5-C6 164°; C2-C3-C8-O9 -80°; C3-C8-O10-H21 4°; hydrogen bond O10-H···N4 1.91 Å,0.008
4,C2-C3-N4-C5 58°; C3-N4-C5-C6 -170°; C2-C3-C8-O9 -103°; C3-C8-O10-H21 -180°,0.044
5,C2-C3-N4-C5 139°; C3-N4-C5-C6 60°; C2-C3-C8-O9 -76°; C3-C8-O10-H21 5°; hydrogen bond O10-H···N4 1.90 Å,0.044